Geometry (calculated, gas phase, Å, at the energy minimum)

49
C16H26N2O4S
H -3.68 0.19 -2.59
C -1.31 -1.30 -3.05
C 1.10 -1.67 2.24
C 1.42 0.19 0.66
H -1.35 1.29 -2.79
H 2.84 2.74 5.54
C -0.93 -0.51 -4.30
H 0.14 -1.39 4.11
H -1.48 1.15 -5.54
H -2.85 -2.74 -2.56
H -2.50 0.51 -0.54
H 1.37 -0.20 3.84
H -4.37 -1.11 -1.61
C 2.06 -1.06 1.20
O 1.10 -0.96 -1.80
N -1.14 -0.51 -1.81
H 0.12 -0.22 -4.21
C 2.56 1.52 2.59
H 3.68 1.28 4.97
C -3.45 -0.73 -2.06
H -1.10 0.51 3.92
H 3.03 -0.83 1.64
O 2.20 2.07 3.75
H 1.62 -2.49 2.74
C -2.78 -1.74 -2.99
S -0.18 1.86 2.21
H 3.06 1.63 0.16
H -0.60 0.55 0.36
C 1.99 1.48 0.18
C 3.28 2.24 4.68
C -0.58 0.24 3.00
C 1.43 1.41 1.61
H 4.07 2.85 4.24
C -1.77 0.72 -4.58
H -2.37 -1.23 -0.25
H 2.22 -1.77 0.38
H 1.41 1.98 -0.57
H -1.00 -1.18 -5.16
H -3.24 -1.78 -3.98
H -2.83 0.44 -4.67
C -2.37 -0.46 -1.02
N 0.13 -0.09 0.08
H -1.31 -0.27 2.36
H 0.25 -2.11 1.72
C 0.56 -0.74 3.34
C 0.11 -0.55 -1.22
O 3.70 1.20 2.35
O -1.61 1.74 -3.60
H -0.64 -2.16 -3.00

Structure: COC(=O)[C@@]12C[C@@]1(NC(=O)N1CCC[C@H]1CCO)CCCCS2